Calculated reaction energies (gas phase, 298.15 K, ±0.6 kcal/mol)

reaction                                                                                                      type                                                ΔH (kcal/mol)  Gibbs energy of reaction (kcal/mol)
CC#CCS(N)(=O)=O + C (methane) -> C#CCS(N)(=O)=O + CC (ethane)                                                 exchange of groups with methane                     7.7            8.0
CC#CCS(N)(=O)=O + ClCl (chlorine) -> CC#CC(Cl)S(N)(=O)=O + Cl (hydrogen chloride)                             chlorination of a saturated carbon                  -23.5          -22.7
CC#CCS(N)(=O)=O + ClCl (chlorine) -> NS(=O)(=O)CC#CCCl + Cl (hydrogen chloride)                               chlorination of a saturated carbon                  -23.8          -22.5
CC#CCS(N)(=O)=O + C (methane) -> CC#CC + CS(N)(=O)=O                                                          exchange of groups with methane                     -0.1           -1.0
CC#CCS(N)(=O)=O + [H][H] (hydrogen) -> CC=CCS(N)(=O)=O                                                        hydrogenation of the C#C bond to C=C                -41.3          -31.6
CC(=O)CS(N)(=O)=O + [H][H] (hydrogen) -> CC(O)CS(N)(=O)=O                                                     hydrogenation of the C=O bond                       -17.2          -8.1
CC(=O)CS(N)(=O)=O + ClCl (chlorine) -> NS(=O)(=O)CC(=O)CCl + Cl (hydrogen chloride)                           chlorination of a saturated carbon                  -24.2          -23.6
CC(=O)CS(N)(=O)=O + C#N (hydrogen cyanide) -> CC(O)(C#N)CS(N)(=O)=O                                           addition of hydrogen cyanide to the carbonyl group  -12.4          -0.3
CC(=O)CS(N)(=O)=O + CN (methylamine) -> CN=C(C)CS(N)(=O)=O + O (water)                                        imine formation with methylamine                    -2.2           -1.1
CC(=O)CS(N)(=O)=O + ClCl (chlorine) -> CC(=O)C(Cl)S(N)(=O)=O + Cl (hydrogen chloride)                         chlorination of a saturated carbon                  -21.7          -21.5
CC(=O)CS(N)(=O)=O + O (water) -> CC(O)(O)CS(N)(=O)=O                                                          hydration of the carbonyl group                     -9.6           3.2
CC(=O)CS(N)(=O)=O + NO (hydroxylamine) -> CC(CS(N)(=O)=O)=NO + O (water)                                      oxime formation                                     -11.7          -9.8
CC(=O)CS(N)(=O)=O + CO (methanol) -> COC(C)(O)CS(N)(=O)=O                                                     addition of methanol to the carbonyl group          -12.3          1.7
CCCS(N)(=O)=O + ClCl (chlorine) -> CCC(Cl)S(N)(=O)=O + Cl (hydrogen chloride)                                 chlorination of a saturated carbon                  -26.1          -25.3
CCCS(N)(=O)=O + C (methane) -> CCC (propane) + CS(N)(=O)=O                                                    exchange of groups with methane                     3.6            2.1
CCCS(N)(=O)=O + ClCl (chlorine) -> CC(Cl)CS(N)(=O)=O + Cl (hydrogen chloride)                                 chlorination of a saturated carbon                  -29.1          -28.3
CCS(N)(=O)=O + C (methane) -> CC (ethane) + CS(N)(=O)=O                                                       exchange of groups with methane                     3.7            2.8
CCS(N)(=O)=O + ClCl (chlorine) -> CC(Cl)S(N)(=O)=O + Cl (hydrogen chloride)                                   chlorination of a saturated carbon                  -25.8          -25.2
CCS(N)(=O)=O + ClCl (chlorine) -> NS(=O)(=O)CCCl + Cl (hydrogen chloride)                                     chlorination of a saturated carbon                  -26.1          -25.8
CN(C)CS(N)(=O)=O + ClCl (chlorine) -> CN(C)C(Cl)S(N)(=O)=O + Cl (hydrogen chloride)                           chlorination of a saturated carbon                  -28.8          -28.3
CN(C)CS(N)(=O)=O + ClCl (chlorine) -> CN(CCl)CS(N)(=O)=O + Cl (hydrogen chloride)                             chlorination of a saturated carbon                  -32.8          -32.6
COCS(N)(=O)=O + ClCl (chlorine) -> NS(=O)(=O)COCCl + Cl (hydrogen chloride)                                   chlorination of a saturated carbon                  -31.4          -30.6
COCS(N)(=O)=O + ClCl (chlorine) -> COC(Cl)S(N)(=O)=O + Cl (hydrogen chloride)                                 chlorination of a saturated carbon                  -27.9          -27.1
COc1ccc(CS(N)(=O)=O)cc1 + ClCl (chlorine) -> COc1ccc(CS(N)(=O)=O)cc1Cl + Cl (hydrogen chloride)               chlorination of the aromatic ring                   -27.5          -26.8
COc1ccc(CS(N)(=O)=O)cc1 + C (methane) -> COc1ccc(C)cc1 + CS(N)(=O)=O                                          exchange of groups with methane                     3.9            0.9
COc1ccc(CS(N)(=O)=O)cc1 + ClCl (chlorine) -> COc1ccc(C(Cl)S(N)(=O)=O)cc1 + Cl (hydrogen chloride)             chlorination of a saturated carbon                  -24.5          -23.5
COc1ccc(CS(N)(=O)=O)cc1 + O[N+](=O)[O-] (nitric acid) -> COc1ccc(CS(N)(=O)=O)c([N+](=O)[O-])c1 + O (water)    nitration of the aromatic ring with nitric acid     -28.1          -26.1
COc1ccc(CS(N)(=O)=O)cc1 + ClCl (chlorine) -> NS(=O)(=O)Cc1ccc(OCCl)cc1 + Cl (hydrogen chloride)               chlorination of a saturated carbon                  -29.9          -29.0
COc1ccc(CS(N)(=O)=O)cc1 + ClCl (chlorine) -> COc1ccc(CS(N)(=O)=O)c(Cl)c1 + Cl (hydrogen chloride)             chlorination of the aromatic ring                   -29.3          -28.3
COc1ccc(CS(N)(=O)=O)cc1 + O[N+](=O)[O-] (nitric acid) -> COc1ccc(CS(N)(=O)=O)cc1[N+](=O)[O-] + O (water)      nitration of the aromatic ring with nitric acid     -24.5          -23.0
C[Si](C)(C)CS(N)(=O)=O + ClCl (chlorine) -> C[Si](C)(CCl)CS(N)(=O)=O + Cl (hydrogen chloride)                 chlorination of a saturated carbon                  -26.2          -25.4
C[Si](C)(C)CS(N)(=O)=O + ClCl (chlorine) -> C[Si](C)(C)C(Cl)S(N)(=O)=O + Cl (hydrogen chloride)               chlorination of a saturated carbon                  -24.6          -23.6
N#Cc1ccc(CS(N)(=O)=O)cc1 + O[N+](=O)[O-] (nitric acid) -> N#Cc1ccc(CS(N)(=O)=O)c([N+](=O)[O-])c1 + O (water)  nitration of the aromatic ring with nitric acid     -25.2          -23.3
N#Cc1ccc(CS(N)(=O)=O)cc1 + ClCl (chlorine) -> N#Cc1ccc(CS(N)(=O)=O)c(Cl)c1 + Cl (hydrogen chloride)           chlorination of the aromatic ring                   -27.8          -27.1
N#Cc1ccc(CS(N)(=O)=O)cc1 + ClCl (chlorine) -> N#Cc1ccc(C(Cl)S(N)(=O)=O)cc1 + Cl (hydrogen chloride)           chlorination of a saturated carbon                  -23.5          -22.8
N#Cc1ccc(CS(N)(=O)=O)cc1 + ClCl (chlorine) -> N#Cc1ccc(CS(N)(=O)=O)cc1Cl + Cl (hydrogen chloride)             chlorination of the aromatic ring                   -27.1          -26.4
N#Cc1ccc(CS(N)(=O)=O)cc1 + O (water) -> NC(=O)c1ccc(CS(N)(=O)=O)cc1                                           addition of water to the C≡N bond                   -17.9          -6.5
N#Cc1ccc(CS(N)(=O)=O)cc1 + C (methane) -> C#N (hydrogen cyanide) + Cc1ccc(CS(N)(=O)=O)cc1                     exchange of groups with methane                     8.2            7.0
N#Cc1ccc(CS(N)(=O)=O)cc1 + O[N+](=O)[O-] (nitric acid) -> N#Cc1ccc(CS(N)(=O)=O)cc1[N+](=O)[O-] + O (water)    nitration of the aromatic ring with nitric acid     -23.1          -21.4
N#Cc1ccc(CS(N)(=O)=O)cc1 + C (methane) -> CS(N)(=O)=O + Cc1ccc(C#N)cc1                                        exchange of groups with methane                     2.0            -1.0
NCCS(N)(=O)=O + C (methane) -> CCS(N)(=O)=O + CN (methylamine)                                                exchange of groups with methane                     4.5            2.3
NCCS(N)(=O)=O + ClCl (chlorine) -> NCC(Cl)S(N)(=O)=O + Cl (hydrogen chloride)                                 chlorination of a saturated carbon                  -28.1          -26.8
NCCS(N)(=O)=O + ClCl (chlorine) -> NC(Cl)CS(N)(=O)=O + Cl (hydrogen chloride)                                 chlorination of a saturated carbon                  -33.8          -32.8
NCCS(N)(=O)=O + C (methane) -> CCN (ethylamine) + CS(N)(=O)=O                                                 exchange of groups with methane                     3.7            1.3
NCS(N)(=O)=O + ClCl (chlorine) -> NC(Cl)S(N)(=O)=O + Cl (hydrogen chloride)                                   chlorination of a saturated carbon                  -26.5          -25.9
NS(=O)(=O)CB(O)O + ClCl (chlorine) -> NS(=O)(=O)C(Cl)B(O)O + Cl (hydrogen chloride)                           chlorination of a saturated carbon                  -22.5          -21.7